Enthalpies of isomers (calculated, gas phase, 298.15 K, from a machine-learned potential, ±1.1 kJ/mol)

C10H18N6O3S2

isomer: ΔH relative to the lowest isomer listed (kJ/mol)
CN[C@]1(C)NCC[C@@]1(C(=O)Nc1ncsn1)[C@@](O)(S)NO: 0
CN[C@]1(C)NCC[C@]1(C(=O)Nc1ncsn1)[C@@](O)(S)NO: 4
CN[C@]1(C)NCC[C@]1(C(=O)Nc1ncsn1)[C@](O)(S)NO: 9
CN[C@]1(C)NCC[C@@]1(C(=O)Nc1ncsn1)[C@](O)(S)NO: 11

C9H14BN2O3P

CP(C)OB(O)c1cccc(N)c1/C=N/O: 0
CP(C)OB(O)c1cccc(N)c1/C=N\O: 12

C7H10BrN

N#C[C@H]1CCC[C@H](Br)C1: 0
N#C[C@H]1CCC[C@@H](Br)C1: 2

C9H10F3NO2

C[C@]1(OC(F)(F)F)OC[C@]2(C#N)CC[C@@H]21: 0
C[C@]1(OC(F)(F)F)OC[C@@]2(C#N)CC[C@H]21: 10
C[C@]1(OC(F)(F)F)OC[C@@]2(C#N)CC[C@@H]21: 116
C[C@]1(OC(F)(F)F)OC[C@]2(C#N)CC[C@H]21: 118

C15H21N3O2S2

CCO[C@H]1CC[C@](CNc2cnsc2)(OCC)c2scnc21: 0
CCO[C@H]1CC[C@@](CNc2cnsc2)(OCC)c2scnc21: 10

C6H10O3S2

CC(=O)[C@H]1CCS[C@](O)(S)O1: 0
CC(=O)[C@H]1CCS[C@@](O)(S)O1: 4

C17H29N3O3S

CO[C@]12CCC[C@H]3CN[C@]31CC[C@H](C(C)=O)[C@@](/C=N/O)(N(C)C)S2: 0
CO[C@]12CCC[C@H]3CN[C@]31CC[C@H](C(C)=O)[C@@](/C=N\O)(N(C)C)S2: 10
CO[C@]12CCC[C@H]3CN[C@@]31CC[C@@H](C(C)=O)[C@](/C=N/O)(N(C)C)S2: 47
CO[C@]12CCC[C@@H]3CN[C@]31CC[C@H](C(C)=O)[C@](/C=N/O)(N(C)C)S2: 118

C10H10N2O3

COC(=O)[C@H]1C(=O)N[C@@H]1c1ccncc1: 0
COC(=O)[C@H]1C(=O)N[C@H]1c1ccncc1: 7